Conformers of N#Cc1cc(N(CN)c2ccccc2NO)c[nH]1 (calculated, gas phase, atoms numbered as in the SMILES, hydrogens last, machine-learned potential, ±0.004 eV)

conformer: shape, relative energy (eV)
1: C4-C5-N6-C7 176°; C5-N6-C7-N8 -71°; N6-C7-N8-H22 -64°; C5-N6-C9-C10 41°; C13-C14-N15-O16 -30°, 0.000
2: C4-C5-N6-C7 -19°; C5-N6-C7-N8 -66°; N6-C7-N8-H22 77°; C5-N6-C9-C10 -52°; C13-C14-N15-O16 121°; hydrogen bond O16-H···N8 1.84 Å, 0.045
3: C4-C5-N6-C7 22°; C5-N6-C7-N8 -175°; N6-C7-N8-H22 -67°; C5-N6-C9-C10 -60°; C13-C14-N15-O16 35°, 0.074
4: C4-C5-N6-C7 -15°; C5-N6-C7-N8 168°; N6-C7-N8-H22 65°; C5-N6-C9-C10 -114°; C13-C14-N15-O16 22°, 0.118